Bond lengths and angles (calculated, isolated molecules, atoms numbered as in the SMILES, hydrogens last)

CC(=O)N(C(=O)O)c1cccs1

bond,length (Å)
C1-C2,1.500
C2=O3,1.224
C2-N4,1.387
N4-C5,1.444
C5=O6,1.194
C5-O7,1.316
N4-C8,1.417
C8:C9,1.363
C9:C10,1.420
C10:C11,1.366
C11:S12,1.709
S12:C8,1.720

angle,value (degrees)
C1-C2-O3,121.3
C1-C2-N4,117.1
O3-C2-N4,121.7
C2-N4-C5,124.1
C2-N4-C8,120.4
C5-N4-C8,115.5
N4-C5-O6,119.9
N4-C5-O7,115.2
O6-C5-O7,125.0
N4-C8-C9,127.0
N4-C8-S12,120.8
C9-C8-S12,112.1
C8-C9-C10,112.0
C9-C10-C11,112.5

CC(=O)NN(C(=O)O)C(F)F

bond,length (Å)
C1-C2,1.502
C2=O3,1.208
C2-N4,1.386
N4-N5,1.374
N5-C6,1.382
C6=O7,1.203
C6-O8,1.340
N5-C9,1.421
C9-F10,1.348
C9-F11,1.351

angle,value (degrees)
C1-C2-O3,124.5
C1-C2-N4,116.5
O3-C2-N4,118.9
C2-N4-N5,122.1
N4-N5-C6,122.5
N4-N5-C9,117.0
C6-N5-C9,119.1
N5-C6-O7,124.2
N5-C6-O8,110.9
O7-C6-O8,124.9
N5-C9-F10,109.9
N5-C9-F11,110.1
F10-C9-F11,106.3

CC(=O)NN(C(=O)O)S(C)(=O)=O

bond,length (Å)
C1-C2,1.500
C2=O3,1.207
C2-N4,1.393
N4-N5,1.381
N5-C6,1.437
C6=O7,1.194
C6-O8,1.316
N5-S9,1.669
S9-C10,1.755
S9=O11,1.436
S9=O12,1.418

angle,value (degrees)
C1-C2-O3,124.9
C1-C2-N4,113.8
O3-C2-N4,121.3
C2-N4-N5,117.0
N4-N5-C6,115.4
N4-N5-S9,114.3
C6-N5-S9,129.3
N5-C6-O7,119.0
N5-C6-O8,116.5
O7-C6-O8,124.6
N5-S9-C10,105.0
N5-S9-O11,105.0
N5-S9-O12,107.9
C10-S9-O11,108.6